Enthalpies of homolysis of N#Cc1c(CN)cnc2nc(C=O)cnc12 (calculated, gas phase, 298.15 K, machine-learned potential, ±0.03 eV)

| bond | radicals formed | enthalpy of homolysis (eV) |
| --- | --- | --- |
| C-C | [C]#N + NCc1[c]c2ncc(C=O)nc2nc1 | 5.711 |
| C-H | N#Cc1c(CN)cnc2nc(C=O)[c]nc12 + hydrogen atom ([H]) | 4.738 |
| C-H | N#Cc1c(CN)[c]nc2nc(C=O)cnc12 + hydrogen atom ([H]) | 4.652 |
| N-H | N#Cc1c(C[NH])cnc2nc(C=O)cnc12 + hydrogen atom ([H]) | 4.351 |
| C-C | N#Cc1[c]cnc2nc(C=O)cnc12 + [CH2]N | 4.329 |
| C-H | N#Cc1c(CN)cnc2nc([C]=O)cnc12 + hydrogen atom ([H]) | 4.063 |
| C-C | N#Cc1c(CN)cnc2n[c]cnc12 + formyl radical ([CH]=O) | 3.961 |
| C-H | N#Cc1c([CH]N)cnc2nc(C=O)cnc12 + hydrogen atom ([H]) | 3.212 |
| C-N | [CH2]c1cnc2nc(C=O)cnc2c1C#N + amino radical ([NH2]) | 3.079 |